**Calculated bond strengths (gas phase, 298.15 K, from a machine-learned potential, ±2 kJ/mol)**

C=COP(=O)(O)O:

bond	radicals formed	bond dissociation enthalpy (kJ/mol)
O-P	C=C[O] + O=[P](O)O	372
C-O	vinyl radical ([CH]=C) + [O]P(=O)(O)O	437
C-H	C=[C]OP(=O)(O)O + hydrogen atom ([H])	468
C-H	[CH]=COP(=O)(O)O + hydrogen atom ([H])	480
O-H	C=COP([O])(=O)O + hydrogen atom ([H])	481
O-P	C=CO[P](=O)O + hydroxyl radical ([OH])	515

CC(=O)C=COP(=O)(O)O:

bond	radicals formed	bond dissociation enthalpy (kJ/mol)
C-C	methyl radical ([CH3]) + O=[C]C=COP(=O)(O)O	366
O-P	CC(=O)C=C[O] + O=[P](O)O	379
C-H	[CH2]C(=O)C=COP(=O)(O)O + hydrogen atom ([H])	402
C-C	acetyl radical (C[C]=O) + [CH]=COP(=O)(O)O	425
C-O	[CH]=CC(C)=O + [O]P(=O)(O)O	447
C-H	CC(=O)C=[C]OP(=O)(O)O + hydrogen atom ([H])	451
C-H	CC(=O)[C]=COP(=O)(O)O + hydrogen atom ([H])	461
O-H	CC(=O)C=COP([O])(=O)O + hydrogen atom ([H])	486
O-P	CC(=O)C=CO[P](=O)O + hydroxyl radical ([OH])	522

CC(=O)CC=COP(=O)(O)O:

bond	radicals formed	bond dissociation enthalpy (kJ/mol)
C-C	acetyl radical (C[C]=O) + [CH2]C=COP(=O)(O)O	312
C-H	CC(=O)[CH]C=COP(=O)(O)O + hydrogen atom ([H])	360
C-C	methyl radical ([CH3]) + O=[C]CC=COP(=O)(O)O	368
O-P	CC(=O)CC=C[O] + O=[P](O)O	384
C-H	[CH2]C(=O)CC=COP(=O)(O)O + hydrogen atom ([H])	406
C-C	[CH2]C(C)=O + [CH]=COP(=O)(O)O	435
C-H	CC(=O)CC=[C]OP(=O)(O)O + hydrogen atom ([H])	462
C-O	[CH]=CCC(C)=O + [O]P(=O)(O)O	462
C-H	CC(=O)C[C]=COP(=O)(O)O + hydrogen atom ([H])	463
O-H	CC(=O)CC=COP([O])(=O)O + hydrogen atom ([H])	487
O-P	CC(=O)CC=CO[P](=O)O + hydroxyl radical ([OH])	525